Enthalpies of homolysis (computed, isolated molecules, 298.15 K, some bonds left out, ±2 kJ/mol)

**CC(=O)ONC[N+](=O)[O-]**

| bond | radicals formed | enthalpy of homolysis (kJ/mol) |
| --- | --- | --- |
| C-H | [CH2]C(=O)ONC[N+](=O)[O-] + [H] (hydrogen atom) | 413 |
| C-C | [CH3] (methyl radical) + O=[C]ONC[N+](=O)[O-] | 401 |
| N-H | CC(=O)O[N]C[N+](=O)[O-] + [H] (hydrogen atom) | 391 |
| C-H | CC(=O)ON[CH][N+](=O)[O-] + [H] (hydrogen atom) | 387 |
| C-N | CC(=O)O[NH] + [CH2][N+](=O)[O-] | 319 |
| C-O | C[C]=O (acetyl radical) + [O]NC[N+](=O)[O-] | 306 |
| C-N | [CH2]NOC(C)=O + O=[N+][O-] | 243 |
| N-O | CC([O])=O + [NH]C[N+](=O)[O-] | 236 |

**C=Cc1c[nH]c2cc(OC)ccc12**

| bond | radicals formed | enthalpy of homolysis (kJ/mol) |
| --- | --- | --- |
| C-C | [CH]=C (vinyl radical) + COc1ccc2[c]c[nH]c2c1 | 517 |
| C-H | C=Cc1[c][nH]c2cc(OC)ccc12 + [H] (hydrogen atom) | 497 |
| C-H | C=Cc1c[nH]c2[c]c(OC)ccc12 + [H] (hydrogen atom) | 476 |
| C-H | C=Cc1c[nH]c2cc(OC)[c]cc12 + [H] (hydrogen atom) | 473 |
| C-H | C=Cc1c[nH]c2cc(OC)c[c]c12 + [H] (hydrogen atom) | 467 |
| C-H | [CH]=Cc1c[nH]c2cc(OC)ccc12 + [H] (hydrogen atom) | 464 |
| C-H | C=[C]c1c[nH]c2cc(OC)ccc12 + [H] (hydrogen atom) | 431 |
| C-O | C=Cc1c[nH]c2c[c]ccc12 + C[O] (methoxy radical) | 425 |
| C-H | [CH2]Oc1ccc2c(C=C)c[nH]c2c1 + [H] (hydrogen atom) | 407 |
| N-H | C=CC1=C[N]c2cc(OC)ccc21 + [H] (hydrogen atom) | 353 |
| C-O | C=Cc1c[nH]c2cc([O])ccc12 + [CH3] (methyl radical) | 254 |

**CC(=O)OOCC(C)C**

| bond | radicals formed | enthalpy of homolysis (kJ/mol) |
| --- | --- | --- |
| C-H | [CH2]C(C)COOC(C)=O + [H] (hydrogen atom) | 425 |
| C-H | [CH2]C(=O)OOCC(C)C + [H] (hydrogen atom) | 414 |
| C-H | C[C](C)COOC(C)=O + [H] (hydrogen atom) | 404 |
| C-C | C[CH]COOC(C)=O + [CH3] (methyl radical) | 371 |
| C-O | C[C]=O (acetyl radical) + CC(C)CO[O] | 324 |
| C-O | CC(=O)O[O] + [CH2]C(C)C | 321 |
| O-O | CC([O])=O + CC(C)C[O] | 151 |